Conformers (computed, gas phase, atoms numbered as in the SMILES, hydrogens last, from a machine-learned potential, ±0.4 kJ/mol)

**CC(=O)C/C=C(/C1CC1)C(C)(C)C**

conformer	shape	energy above the lowest (kJ/mol)
1	C1-C2-C4-C5 173°; C2-C4-C5-C6 -148°; C5-C6-C7-C8 -25°; C5-C6-C10-C11 -168°	0.0
2	C1-C2-C4-C5 -48°; C2-C4-C5-C6 -103°; C5-C6-C7-C8 -27°; C5-C6-C10-C11 57°	0.8
3	C1-C2-C4-C5 -58°; C2-C4-C5-C6 -108°; C5-C6-C7-C8 -28°; C5-C6-C10-C11 179°	1.3
4	C1-C2-C4-C5 -52°; C2-C4-C5-C6 -73°; C5-C6-C7-C8 -27°; C5-C6-C10-C11 -150°	2.4
5	C1-C2-C4-C5 174°; C2-C4-C5-C6 -101°; C5-C6-C7-C8 -26°; C5-C6-C10-C11 56°	2.5

**O=S1(=O)CCC=C1CCl**

conformer	shape	energy above the lowest (kJ/mol)
1	C6-C7-C8-Cl9 -1°	0.0
2	C6-C7-C8-Cl9 98°	8.3